# Bond strengths (computed, isolated molecules, 298.15 K, ±1.8 kJ/mol)

## NC(=O)C1C2CC21

bond	radicals formed	bond dissociation enthalpy (kJ/mol)
C-C	N[C]=O + [CH]1C2CC12	372.9
C-H	NC(=O)[C]1C2CC12 + hydrogen atom ([H])	409.9
C-N	amino radical ([NH2]) + O=[C]C1C2CC12	415.3
C-H	NC(=O)C1C2[CH]C21 + hydrogen atom ([H])	422.5
N-H	[NH]C(=O)C1C2CC21 + hydrogen atom ([H])	470.2
C-H	NC(=O)C1[C]2CC21 + hydrogen atom ([H])	476.5

## NC1C2CC12

bond	radicals formed	bond dissociation enthalpy (kJ/mol)
C-N	amino radical ([NH2]) + [CH]1C2CC12	369.0
C-H	N[C]1C2CC12 + hydrogen atom ([H])	402.2
N-H	[NH]C1C2CC12 + hydrogen atom ([H])	410.4
C-H	NC1C2[CH]C12 + hydrogen atom ([H])	420.8
C-H	NC1[C]2CC21 + hydrogen atom ([H])	467.1